# Vibrations, computed (gas phase, harmonic)

## c1ccc(CCOCOC[C@H]2CO2)cc1, C12H16O3

Vibrational wavenumbers, cm⁻¹: 19, 24, 39, 44, 68, 102, 134, 152, 205, 247, 290, 351, 386, 411, 416, 448, 481, 501, 573, 629, 646, 712, 763, 779, 805, 849, 860, 878, 921, 940, 971, 988, 992, 1004, 1009, 1016, 1021, 1044, 1050, 1091, 1107, 1122, 1154, 1161, 1167, 1172, 1187, 1196, 1199, 1232, 1238, 1276, 1290, 1296, 1330, 1339, 1360, 1376, 1381, 1403, 1440, 1476, 1482, 1489, 1505, 1511, 1524, 1534, 1538, 1632, 1654, 2991, 3032, 3039, 3046, 3070, 3090, 3101, 3104, 3112, 3150, 3166, 3176, 3187, 3195, 3207, 3208
Zero-point energy: 165.1 kcal/mol
Entropy at 298.15 K (vibrations below 60 cm^-1 counted as 60): 509.3 J/(mol K)
Rotational constants (GHz): 1.398, 0.245, 0.238

## c1ccc(COCOCC2CC2)cc1, C12H16O2

Vibrational wavenumbers, cm⁻¹: 16, 27, 36, 59, 87, 147, 170, 235, 270, 323, 353, 367, 410, 429, 489, 514, 611, 621, 628, 710, 762, 782, 819, 836, 850, 862, 918, 924, 932, 951, 974, 990, 999, 1007, 1019, 1043, 1049, 1054, 1085, 1094, 1107, 1138, 1148, 1173, 1186, 1197, 1205, 1210, 1228, 1241, 1284, 1316, 1336, 1344, 1363, 1378, 1399, 1431, 1448, 1476, 1489, 1500, 1504, 1519, 1523, 1533, 1635, 1655, 3018, 3046, 3058, 3099, 3110, 3117, 3142, 3147, 3168, 3175, 3177, 3188, 3197, 3208, 3230, 3242
Zero-point energy: 162.6 kcal/mol
Entropy at 298.15 K (vibrations below 60 cm^-1 counted as 60): 481.7 J/(mol K)
Rotational constants (GHz): 2.151, 0.290, 0.275